Geometry (calculated, gas phase, Å, at the energy minimum)

29
C10H11ClF3NO2S
H -2.73 -0.06 -0.12
H -0.91 2.05 2.74
H 0.49 2.02 0.92
H 1.71 1.18 -0.96
C -2.33 0.54 -0.93
C -0.24 1.21 0.90
C -0.82 1.05 2.31
O -2.37 2.70 0.52
H -1.66 -0.04 -1.57
C 0.69 -2.38 0.08
H -2.84 0.97 2.12
O -0.71 2.53 -1.32
H -2.26 -0.04 3.25
H -0.09 0.50 2.89
C 1.69 -2.21 -0.87
C 0.05 -1.29 0.66
C 3.10 -0.73 -2.29
C 0.43 0.00 0.29
Cl 0.22 -3.98 0.54
F 4.06 -1.65 -2.19
F 2.58 -0.83 -3.52
N -2.09 0.32 2.32
C 1.42 0.18 -0.66
C 2.05 -0.92 -1.23
F 3.68 0.47 -2.21
H -3.12 0.99 -1.52
H 2.18 -3.07 -1.31
H -0.74 -1.45 1.38
S -1.45 1.91 -0.25
SMILES: CS(=O)(=O)[C@@H](CN)c1cc(Cl)cc(C(F)(F)F)c1

18
C4H7F3O3Si
O -1.25 -0.02 -1.13
H -3.09 -0.77 0.60
C -1.83 0.74 -0.18
C 1.53 0.30 -0.23
H -3.62 0.89 0.95
C -3.18 0.24 0.21
F 2.11 -2.51 1.74
H 0.60 -0.62 -2.65
O -1.28 1.71 0.27
Si 0.29 0.40 -1.64
F 3.57 -1.10 1.00
H 1.30 1.04 0.54
H 0.32 1.75 -2.21
O 1.46 -1.03 0.31
C 2.29 -1.26 1.34
H 2.54 0.49 -0.61
H -3.82 0.19 -0.68
F 2.06 -0.45 2.38
SMILES: CC(=O)O[SiH2]COC(F)(F)F

24
C6H13NO2S2
C 1.51 0.41 0.63
H 2.02 0.57 -1.48
H -1.87 -2.51 2.04
S 0.60 2.43 -1.12
S -0.05 -1.25 2.00
H 0.36 -1.14 -1.19
C -0.47 -0.69 -0.64
C 1.85 1.22 -0.62
H -0.59 0.74 0.98
H -1.99 0.80 -0.87
H -2.03 -1.14 2.99
H 1.69 1.02 1.52
C 0.06 -0.08 0.67
H 2.19 -0.44 0.68
H -1.78 -0.24 -2.27
N -1.67 -1.52 2.13
H -1.05 2.05 -2.74
O 0.55 -2.48 1.58
O 0.39 -0.59 3.19
C -1.24 0.31 -1.50
H 2.77 1.78 -0.45
C -0.40 1.37 -2.19
H 0.28 0.91 -2.92
H -1.15 -1.51 -0.40
SMILES: NS(=O)(=O)[C@@H]1CCCSCC1

25
C6H13BO5
C 0.87 -1.63 2.09
H 3.45 0.43 -0.84
H -0.06 1.38 -0.07
H 1.18 -0.64 2.42
O -0.63 2.08 -0.40
H 0.10 -2.00 2.78
C -2.63 0.40 -0.26
O -1.58 -1.56 -1.20
H -3.45 0.22 -0.95
H 2.10 0.91 -1.90
H 0.91 -1.07 -1.32
C -1.67 -0.74 -0.32
H -3.04 0.46 0.76
O 1.58 0.34 0.03
H 2.61 1.98 -0.57
O -2.78 2.79 -0.99
C 0.32 -1.57 0.69
H -2.30 3.61 -1.13
C 1.32 -1.01 -0.31
B -1.95 1.80 -0.56
C 2.49 0.94 -0.87
H 1.72 -2.30 2.13
H 2.24 -1.59 -0.27
H -0.00 -2.55 0.34
O -0.82 -0.69 0.74
SMILES: COC[C@@H](C)OC(=O)CB(O)O

34
C16H17N
C -2.63 -2.01 0.35
H 1.09 2.01 -2.84
C -1.55 -1.52 -0.57
N 2.86 4.99 0.11
H 0.87 1.07 1.32
H -2.06 -2.96 4.04
H -0.35 -2.28 4.16
H -2.98 -3.50 1.88
H -3.02 -1.19 0.95
C 1.97 3.42 -1.51
H -1.16 0.25 0.56
H 3.45 5.35 -0.62
C 0.88 1.37 -0.80
C 0.17 0.12 -1.12
C -1.19 -2.25 -1.70
H 2.27 4.09 -2.31
H 2.04 3.16 1.86
C 0.51 -0.64 -2.24
C -1.05 -2.66 2.21
C -0.17 -1.81 -2.53
C 1.83 2.91 0.82
H -1.72 -3.17 -1.93
C 1.16 1.73 0.52
C 1.31 2.24 -1.81
H -1.77 -3.95 0.68
C -0.87 -0.34 -0.30
H 0.10 -2.39 -3.40
C -1.16 -2.63 3.54
H 3.34 5.00 1.00
H -3.46 -2.40 -0.24
H 1.33 -0.32 -2.88
H -0.13 -2.32 1.75
C 2.25 3.77 -0.19
C -2.14 -3.12 1.29
SMILES: C=CCCc1cccc(-c2ccc(N)cc2)c1

21
C10H8O2S
C 2.70 -0.91 1.79
C -2.30 -0.67 -1.18
O -0.59 -1.30 0.29
C -2.85 0.20 -2.11
C 2.07 -0.13 2.71
C 0.52 -0.98 1.01
C -0.95 1.66 -1.87
H 3.51 0.32 3.85
H 3.76 -1.12 1.81
H -2.80 -1.58 -0.90
O 2.57 0.51 3.80
H -3.80 -0.03 -2.56
H 2.07 -2.03 -0.03
H -0.43 2.57 -2.14
C -1.07 -0.37 -0.61
H 0.57 1.01 -0.49
C 1.79 -1.40 0.79
C -2.18 1.37 -2.46
S 0.38 0.03 2.42
C -0.38 0.79 -0.94
H -2.61 2.05 -3.18
SMILES: Oc1ccc(Oc2ccccc2)s1